**Calculated isomers (isolated molecules, 298.15 K)**

C13H21NO2S (±1.1 kJ/mol)

isomer: enthalpy above the lowest of these (kJ/mol)
C[C@@H]1NC[C@H](C#CC2CCC2)C[C@@H]1S(C)(=O)=O: 4
C[C@@H]1NC[C@@H](C#CC2CCC2)C[C@H]1S(C)(=O)=O: 1
C[C@@H]1NC[C@H](C#CC2CCC2)C[C@H]1S(C)(=O)=O: 0
C[C@@H]1NC[C@@H](C#CC2CCC2)C[C@@H]1S(C)(=O)=O: 0

C10H9NO2 (±1 kJ/mol)

N#CC/C=C\C(=O)Cc1ccco1: 6
N#CC/C=C/C(=O)Cc1ccco1: 0

C8H12ClNO (±0.9 kJ/mol)

CO[C@@H]1CC[C@H](C#CCl)NC1: 20
CO[C@@H]1CC[C@@H](C#CCl)NC1: 0

C8H8N2O2 (±2 kJ/mol)

CC#Cc1cc(C(=O)OC)n[nH]1: 217
CC#Cc1cc(C(=O)OC)[nH]n1: 212
C#CCc1cc(CC(=O)O)n[nH]1: 191
COc1ccc2nc(O)[nH]c2c1: 32
COc1nc2ccc(O)cc2[nH]1: 29
OCc1ccc2nc(O)[nH]c2c1: 0

C12H12O5 (±1.1 kJ/mol)

O=C(O)CC(=O)/C=C\[C@@H](O)Oc1ccccc1: 5
O=C(O)CC(=O)/C=C/[C@@H](O)Oc1ccccc1: 0

C11H18O (±0.9 kJ/mol)

C=C/C=C\[C@@H](OC=C)C(C)(C)C: 3
C=C/C=C/[C@@H](OC=C)C(C)(C)C: 0